## Calculated electron affinities of radicals (isolated molecules, 298.15 K, from a machine-learned potential, ±2 kJ/mol)

{"radical": "C=C[CH]C(=O)C=CCC#N", "anion": "C=C[CH-]C(=O)C=CCC#N", "electron_affinity_kj_per_mol": 227.7}
{"radical": "C=CCC(=O)C=C[CH]C#N", "anion": "C=CCC(=O)C=C[CH-]C#N", "electron_affinity_kj_per_mol": 261.7}